# Calculated conformers (isolated molecules, atoms numbered as in the SMILES, hydrogens last, ±0.4 kJ/mol)

## N#CC[C@@](N)(O)Cc1ccc(C#N)cc1

{"conformer": "1", "shape": "C2-C3-C4-N5 61°; C3-C4-N5-H18 -49°; C3-C4-O6-H20 -85°; C3-C4-C7-C8 173°; C4-C7-C8-C9 78°", "delta_e_kj_per_mol": 0.0}
{"conformer": "2", "shape": "C2-C3-C4-N5 63°; C3-C4-N5-H18 -73°; C3-C4-O6-H20 -161°; C3-C4-C7-C8 -51°; C4-C7-C8-C9 -75°", "delta_e_kj_per_mol": 0.2}
{"conformer": "3", "shape": "C2-C3-C4-N5 -63°; C3-C4-N5-H18 178°; C3-C4-O6-H20 -60°; C3-C4-C7-C8 -54°; C4-C7-C8-C9 107°", "delta_e_kj_per_mol": 0.3}
{"conformer": "4", "shape": "C2-C3-C4-N5 -178°; C3-C4-N5-H18 176°; C3-C4-O6-H20 64°; C3-C4-C7-C8 48°; C4-C7-C8-C9 73°", "delta_e_kj_per_mol": 0.8}
{"conformer": "5", "shape": "C2-C3-C4-N5 -55°; C3-C4-N5-H18 -177°; C3-C4-O6-H20 -170°; C3-C4-C7-C8 -178°; C4-C7-C8-C9 85°", "delta_e_kj_per_mol": 2.0}

## N#CC[C@@](N)(O)Cc1ccc(F)cc1

{"conformer": "1", "shape": "C2-C3-C4-N5 -64°; C3-C4-N5-H17 179°; C3-C4-O6-H19 -68°; C3-C4-C7-C8 174°; C4-C7-C8-C9 -98°", "delta_e_kj_per_mol": 0.0}
{"conformer": "2", "shape": "C2-C3-C4-N5 63°; C3-C4-N5-H17 47°; C3-C4-O6-H19 -161°; C3-C4-C7-C8 -50°; C4-C7-C8-C9 103°", "delta_e_kj_per_mol": 2.3}
{"conformer": "3", "shape": "C2-C3-C4-N5 178°; C3-C4-N5-H17 -175°; C3-C4-O6-H19 175°; C3-C4-C7-C8 -177°; C4-C7-C8-C9 87°", "delta_e_kj_per_mol": 2.3}
{"conformer": "4", "shape": "C2-C3-C4-N5 -178°; C3-C4-N5-H17 176°; C3-C4-O6-H19 65°; C3-C4-C7-C8 49°; C4-C7-C8-C9 76°", "delta_e_kj_per_mol": 2.8}
{"conformer": "5", "shape": "C2-C3-C4-N5 -175°; C3-C4-N5-H17 -176°; C3-C4-O6-H19 59°; C3-C4-C7-C8 174°; C4-C7-C8-C9 -95°", "delta_e_kj_per_mol": 3.8}

## N#CC[C@@](N)(O)F

{"conformer": "1", "shape": "C2-C3-C4-N5 -54°; C3-C4-N5-H10 55°; C3-C4-O6-H12 -167°", "delta_e_kj_per_mol": 0.0}
{"conformer": "2", "shape": "C2-C3-C4-N5 -176°; C3-C4-N5-H10 172°; C3-C4-O6-H12 63°", "delta_e_kj_per_mol": 0.5}
{"conformer": "3", "shape": "C2-C3-C4-N5 54°; C3-C4-N5-H10 56°; C3-C4-O6-H12 -172°", "delta_e_kj_per_mol": 0.8}
{"conformer": "4", "shape": "C2-C3-C4-N5 -65°; C3-C4-N5-H10 -177°; C3-C4-O6-H12 -80°", "delta_e_kj_per_mol": 5.6}
{"conformer": "5", "shape": "C2-C3-C4-N5 178°; C3-C4-N5-H10 -66°; C3-C4-O6-H12 -172°", "delta_e_kj_per_mol": 9.4}

## N#CC[C@@](N)(O)c1ccc([N+](=O)[O-])cc1

{"conformer": "1", "shape": "C2-C3-C4-N5 -62°; C3-C4-N5-H18 58°; C3-C4-O6-H20 -62°; C3-C4-C7-C8 79°; C9-C10-N11-O12 0°", "delta_e_kj_per_mol": 0.0}
{"conformer": "2", "shape": "C2-C3-C4-N5 -54°; C3-C4-N5-H18 -175°; C3-C4-O6-H20 -173°; C3-C4-C7-C8 87°; C9-C10-N11-O12 -178°", "delta_e_kj_per_mol": 4.6}
{"conformer": "3", "shape": "C2-C3-C4-N5 179°; C3-C4-N5-H18 -174°; C3-C4-O6-H20 175°; C3-C4-C7-C8 87°; C9-C10-N11-O12 177°", "delta_e_kj_per_mol": 6.8}
{"conformer": "4", "shape": "C2-C3-C4-N5 -179°; C3-C4-N5-H18 179°; C3-C4-O6-H20 -57°; C3-C4-C7-C8 82°; C9-C10-N11-O12 178°", "delta_e_kj_per_mol": 11.5}
{"conformer": "5", "shape": "C2-C3-C4-N5 -58°; C3-C4-N5-H18 -177°; C3-C4-O6-H20 46°; C3-C4-C7-C8 -114°; C9-C10-N11-O12 179°", "delta_e_kj_per_mol": 12.1}

## N#CCC[C@@](N)(O)C(F)(F)F

{"conformer": "1", "shape": "C2-C3-C4-C5 62°; C3-C4-C5-N6 -82°; C4-C5-N6-H16 58°; C4-C5-O7-H18 -176°; C4-C5-C8-F9 178°", "delta_e_kj_per_mol": 0.0}
{"conformer": "2", "shape": "C2-C3-C4-C5 68°; C3-C4-C5-N6 -68°; C4-C5-N6-H16 54°; C4-C5-O7-H18 -169°; C4-C5-C8-F9 -171°", "delta_e_kj_per_mol": 0.2}
{"conformer": "3", "shape": "C2-C3-C4-C5 179°; C3-C4-C5-N6 -63°; C4-C5-N6-H16 -168°; C4-C5-O7-H18 -98°; C4-C5-C8-F9 -62°", "delta_e_kj_per_mol": 2.9}
{"conformer": "4", "shape": "C2-C3-C4-C5 167°; C3-C4-C5-N6 -173°; C4-C5-N6-H16 -165°; C4-C5-O7-H18 -89°; C4-C5-C8-F9 171°", "delta_e_kj_per_mol": 2.9}
{"conformer": "5", "shape": "C2-C3-C4-C5 -61°; C3-C4-C5-N6 68°; C4-C5-N6-H16 -70°; C4-C5-O7-H18 -167°; C4-C5-C8-F9 -164°", "delta_e_kj_per_mol": 3.0}

## N#CCCC(N)(O)O

{"conformer": "1", "shape": "C2-C3-C4-C5 64°; C3-C4-C5-N6 -73°; C4-C5-N6-H13 -58°; C4-C5-O7-H15 -170°; C4-C5-O8-H16 164°", "delta_e_kj_per_mol": 0.0}
{"conformer": "2", "shape": "C2-C3-C4-C5 -180°; C3-C4-C5-N6 -180°; C4-C5-N6-H13 60°; C4-C5-O7-H15 -168°; C4-C5-O8-H16 168°", "delta_e_kj_per_mol": 0.9}
{"conformer": "3", "shape": "C2-C3-C4-C5 -73°; C3-C4-C5-N6 67°; C4-C5-N6-H13 -95°; C4-C5-O7-H15 -155°; C4-C5-O8-H16 -89°", "delta_e_kj_per_mol": 5.3}
{"conformer": "4", "shape": "C2-C3-C4-C5 -65°; C3-C4-C5-N6 71°; C4-C5-N6-H13 -40°; C4-C5-O7-H15 70°; C4-C5-O8-H16 166°", "delta_e_kj_per_mol": 5.5}
{"conformer": "5", "shape": "C2-C3-C4-C5 -176°; C3-C4-C5-N6 66°; C4-C5-N6-H13 -65°; C4-C5-O7-H15 -164°; C4-C5-O8-H16 175°", "delta_e_kj_per_mol": 6.9}